A relaxed molecule, calculated positions (bohr). Atoms in the order of the SMILES, hydrogens last

# OC[C@@H]1C[C@H]1/C=C/C(F)F

C6=C7 E: C5 and C8 on opposite sides

atom x y z
O1 2.284 -3.200 -5.959
C2 0.555 -1.385 -5.017
C3 0.854 -0.952 -2.234
C4 -0.456 -2.710 -0.422
C5 -1.387 -0.048 -0.720
C6 -1.008 1.873 1.272
C7 -0.370 1.406 3.660
C8 0.055 3.483 5.494
F9 -1.484 3.206 7.538
F10 2.467 3.401 6.398
H11 2.125 -4.693 -4.942
H12 -1.399 -1.950 -5.413
H13 0.935 0.341 -6.071
H14 2.678 -0.246 -1.639
H15 0.520 -3.210 1.298
H16 -1.621 -4.190 -1.212
H17 -3.108 0.181 -1.803
H18 -1.244 3.826 0.687
H19 -0.132 -0.491 4.388
H20 -0.263 5.355 4.700